Conformers, calculated (gas phase, atoms numbered as in the SMILES, hydrogens last, from a machine-learned potential, ±0.004 eV):

**C#Cc1cc2c(P(C)C)c(N)ccc2c(C[C@@H](O)C#C)c1OC**

{"conformer": "1", "shape": "C5-C6-P7-C8 51°; C6-C10-N11-H32 154°; C14-C15-C16-C17 101°; C15-C16-C17-O18 172°; C16-C17-O18-H39 82°", "delta_e_ev": 0.000}
{"conformer": "2", "shape": "C5-C6-P7-C8 48°; C6-C10-N11-H32 155°; C14-C15-C16-C17 72°; C15-C16-C17-O18 55°; C16-C17-O18-H39 -60°", "delta_e_ev": 0.008}
{"conformer": "3", "shape": "C5-C6-P7-C8 124°; C6-C10-N11-H32 27°; C14-C15-C16-C17 89°; C15-C16-C17-O18 56°; C16-C17-O18-H39 25°", "delta_e_ev": 0.029}
{"conformer": "4", "shape": "C5-C6-P7-C8 53°; C6-C10-N11-H32 17°; C14-C15-C16-C17 -75°; C15-C16-C17-O18 172°; C16-C17-O18-H39 167°", "delta_e_ev": 0.034}
{"conformer": "5", "shape": "C5-C6-P7-C8 56°; C6-C10-N11-H32 -17°; C14-C15-C16-C17 84°; C15-C16-C17-O18 -69°; C16-C17-O18-H39 71°", "delta_e_ev": 0.046}

**C#Cc1cc2c(c(F)n1)C[C@@](CC(F)(F)F)(C(=O)OCC)N2**

{"conformer": "1", "shape": "C10-C11-C12-C13 176°; C11-C12-C13-F14 -66°; C10-C11-C17-O18 121°; C11-C17-O19-C20 -176°; C17-O19-C20-C21 178°", "delta_e_ev": 0.000}
{"conformer": "2", "shape": "C10-C11-C12-C13 176°; C11-C12-C13-F14 55°; C10-C11-C17-O18 122°; C11-C17-O19-C20 -176°; C17-O19-C20-C21 -82°", "delta_e_ev": 0.004}
{"conformer": "3", "shape": "C10-C11-C12-C13 178°; C11-C12-C13-F14 175°; C10-C11-C17-O18 -52°; C11-C17-O19-C20 179°; C17-O19-C20-C21 83°", "delta_e_ev": 0.024}
{"conformer": "4", "shape": "C10-C11-C12-C13 179°; C11-C12-C13-F14 175°; C10-C11-C17-O18 -53°; C11-C17-O19-C20 180°; C17-O19-C20-C21 -82°", "delta_e_ev": 0.025}

**C#Cc1cc2c(c3cc(O)ccc13)C[C@@H](OCC)[C@@](C)(OC)S2**

{"conformer": "1", "shape": "C8-C9-O10-H27 -1°; C14-C15-O16-C17 -80°; C15-O16-C17-C18 -176°; C15-C19-O21-C22 -174°", "delta_e_ev": 0.000}
{"conformer": "2", "shape": "C8-C9-O10-H27 -1°; C14-C15-O16-C17 -119°; C15-O16-C17-C18 73°; C15-C19-O21-C22 -176°", "delta_e_ev": 0.032}
{"conformer": "3", "shape": "C8-C9-O10-H27 -1°; C14-C15-O16-C17 -92°; C15-O16-C17-C18 -82°; C15-C19-O21-C22 -176°", "delta_e_ev": 0.032}
{"conformer": "4", "shape": "C8-C9-O10-H27 -180°; C14-C15-O16-C17 57°; C15-O16-C17-C18 -178°; C15-C19-O21-C22 -177°", "delta_e_ev": 0.066}

**C#Cc1cc2c(c3cc(O)ccc13)C[C@@H](OCC)[C@](C)(OC)S2**

{"conformer": "1", "shape": "C8-C9-O10-H27 0°; C14-C15-O16-C17 -81°; C15-O16-C17-C18 -176°; C15-C19-O21-C22 -43°", "delta_e_ev": 0.000}
{"conformer": "2", "shape": "C8-C9-O10-H27 -180°; C14-C15-O16-C17 -139°; C15-O16-C17-C18 -179°; C15-C19-O21-C22 175°", "delta_e_ev": 0.013}
{"conformer": "3", "shape": "C8-C9-O10-H27 0°; C14-C15-O16-C17 -138°; C15-O16-C17-C18 80°; C15-C19-O21-C22 175°", "delta_e_ev": 0.021}
{"conformer": "4", "shape": "C8-C9-O10-H27 0°; C14-C15-O16-C17 -149°; C15-O16-C17-C18 168°; C15-C19-O21-C22 -65°", "delta_e_ev": 0.035}

**C#Cc1cc2c(cc1CNC(C)=O)OCN2**

{"conformer": "1", "shape": "C7-C8-C9-N10 -102°; C8-C9-N10-C11 81°; C9-N10-C11-C12 -171°", "delta_e_ev": 0.000}
{"conformer": "2", "shape": "C7-C8-C9-N10 107°; C8-C9-N10-C11 -84°; C9-N10-C11-C12 176°", "delta_e_ev": 0.002}
{"conformer": "3", "shape": "C7-C8-C9-N10 -104°; C8-C9-N10-C11 81°; C9-N10-C11-C12 -173°", "delta_e_ev": 0.011}

**C#Cc1cc2c(cc1NC)CCCC2**

{"conformer": "1", "shape": "C7-C8-N9-C10 17°", "delta_e_ev": 0.000}
{"conformer": "2", "shape": "C7-C8-N9-C10 17°", "delta_e_ev": 0.104}
{"conformer": "3", "shape": "C7-C8-N9-C10 121°", "delta_e_ev": 0.203}
{"conformer": "4", "shape": "C7-C8-N9-C10 -137°", "delta_e_ev": 0.310}